Calculated bond dissociation enthalpy by substituent (isolated molecules, 298.15 K, ±2 kJ/mol)

| substituent | molecule | product | bond dissociation enthalpy (kJ/mol) |
| --- | --- | --- | --- |
| 4-(trifluoromethyl)phenyl | COCCC(C(=O)O)c1ccc(C(F)(F)F)cc1 | [CH2]COC + O=C(O)[CH]c1ccc(C(F)(F)F)cc1 | 318.7 |
| 2-hydroxyethyl | COCCC(CCO)C(=O)O | [CH2]COC + O=C(O)[CH]CCO | 346.5 |
| dihydroxyboryl | COCCC(B(O)O)C(=O)O | [CH2]COC + O=C(O)[CH]B(O)O | 348.8 |
| hydroxymethyl | COCCC(CO)C(=O)O | [CH2]COC + O=C(O)[CH]CO | 355.1 |
| H | COCCCC(=O)O | [CH2]COC + [CH2]C(=O)O | 365.0 |
| trifluoromethyl | COCCC(C(=O)O)C(F)(F)F | [CH2]COC + O=C(O)[CH]C(F)(F)F | 379.3 |